**Enthalpies of isomers, computed (isolated molecules, 298.15 K)**

C6H8N2O2S (±2 kJ/mol)

isomer	enthalpy above the lowest of these (kJ/mol)
C=Cc1cc(S(C)(=O)=O)n[nH]1	0
C[S@](=O)c1cc([C@H]2CO2)[nH]n1	111

C7H7NO3 (±2 kJ/mol)

isomer	enthalpy above the lowest of these (kJ/mol)
C=CCC(=O)OC(=O)CC#N	0
C#CC/C=N\C(=O)CC(=O)O	100
C#CCCC(=O)/N=C/C(=O)O	114
C#CC/C=N\OC(=O)CC=O	295

C9H15NO (±0.9 kJ/mol)

isomer	enthalpy above the lowest of these (kJ/mol)
CC(=O)[C@H]1[C@H]2CCC[C@H]2N1C	0
CC(=O)[C@H]1[C@@H]2CCC[C@@H]2N1C	4
CC(=O)[C@H]1[C@@H]2CCC[C@H]2N1C	103
CC(=O)[C@H]1[C@H]2CCC[C@@H]2N1C	117

C13H13NO3S (±1.2 kJ/mol)

isomer	enthalpy above the lowest of these (kJ/mol)
C=C[C@H](OC(=O)Cc1ccc(C#N)cc1)[S@@](C)=O	0
C=C[C@H](OC(=O)Cc1ccc(C#N)cc1)[S@](C)=O	4